Calculated isomers of C19H25NO3S (gas phase, 298.15 K, machine-learned potential, ±1.4 kJ/mol)

isomer: ΔH relative to the lowest isomer listed (kJ/mol)
C#C[C@H](O)[C@H]1SCCC[C@H]1C(=O)c1c(OCC)cncc1C(C)C: 9.3
C#C[C@H](O)[C@@H]1SCCC[C@H]1C(=O)c1c(OCC)cncc1C(C)C: 8.3
C#C[C@H](O)[C@H]1SCCC[C@@H]1C(=O)c1c(OCC)cncc1C(C)C: 4.8
C#C[C@H](O)[C@@H]1SCCC[C@@H]1C(=O)c1c(OCC)cncc1C(C)C: 0.0